## Enthalpies of isomers (computed, isolated molecules, 298.15 K)

### C11H12N2O (±3 kJ/mol)

isomer,relative enthalpy (kJ/mol)
Cc1ccc(CN(C=O)CC#N)cc1,28
C=C/C=C(/C(N)=O)c1ccc(N)cc1,24
NCc1ccc2ccc(CO)nc2c1,0

### C12H15NO2 (±3 kJ/mol)

isomer,relative enthalpy (kJ/mol)
O=C1C[C@@H](Cc2ccccc2)CN1CO,0
NC[C@@H]1C[C@H](Cc2ccccc2)C(=O)O1,3
CN(C)[C@@H]1C[C@@H](c2ccccc2)C(=O)O1,46

### C14H19N3S (±3 kJ/mol)

isomer,relative enthalpy (kJ/mol)
C=C[C@@H](Cc1cnccn1)[C@@H]1C[C@H]2NCSC[C@@H]12,0
C(#Cn1cnnc1)[C@@H]1CC[C@H]2CCSCC[C@@H]2C1,70

### C9H18ClF2N5OP2 (±1.3 kJ/mol)

isomer,relative enthalpy (kJ/mol)
CCO[C@@H](Cl)[P@](C)CC[P@@](C)Nc1nnn(C(F)F)n1,12
CCO[C@@H](Cl)[P@@](C)CC[P@@](C)Nc1nnn(C(F)F)n1,17
CCO[C@@H](Cl)[P@](C)CC[P@](C)Nc1nnn(C(F)F)n1,13
CCO[C@@H](Cl)[P@@](C)CC[P@](C)Nc1nnn(C(F)F)n1,0

### C12H26 (±2 kJ/mol)

isomer,relative enthalpy (kJ/mol)
C[C@@H](CCC(C)(C)C)C(C)(C)C,0
CC(CC(C)(C)C)CC(C)(C)C,7

### C13H16O2 (±1 kJ/mol)

isomer,relative enthalpy (kJ/mol)
CCc1cccc(/C=C\CC(=O)OC)c1,3
CCc1cccc(/C=C/CC(=O)OC)c1,0

### C9H12N4O3S (±1.1 kJ/mol)

isomer,relative enthalpy (kJ/mol)
O=C(Cc1c[nH]nn1)[C@@H]1CCCS[C@@H]1[N+](=O)[O-],0
O=C(Cc1c[nH]nn1)[C@@H]1CCCS[C@H]1[N+](=O)[O-],3

### C11H22O (±0.9 kJ/mol)

isomer,relative enthalpy (kJ/mol)
CC(C)(C)[C@@H]1CCC[C@H](CO)C1,0
CC(C)(C)[C@@H]1CCC[C@@H](CO)C1,8